**Bonds broken and formed, calculated (gas phase, 298.15 K, bond dissociation enthalpies in kJ/mol, ±2 kJ/mol)**

COCC(CN)C1CC1 + ClCl → ClC1CC1 + COCC(Cl)CN: ΔH -91.3 kJ/mol
  broken: C-C in COCC(CN)C1CC1 415.0, Cl-Cl in ClCl 242.0
  formed: C-Cl in ClC1CC1 383.8, C-Cl in COCC(Cl)CN 364.5

COc1ccc(CC(CN)CC(=O)O)cc1 + CCl → C + COc1ccc(CC(CN)C(Cl)C(=O)O)cc1: ΔH -6.6 kJ/mol
  broken: H-C in COc1ccc(CC(CN)CC(=O)O)cc1 392.9, C-Cl in CCl 349.7
  formed: H-C in C 438.0, C-Cl in COc1ccc(CC(CN)C(Cl)C(=O)O)cc1 311.2

CP(C)C(CN)CC#N + [H][H] → C#N + CC(CN)P(C)C: ΔH -9.6 kJ/mol
  broken: C-C in CP(C)C(CN)CC#N 499.5, H-H in [H][H] 435.4
  formed: C-H in C#N 528.3, C-H in CC(CN)P(C)C 416.2

CP(C)CC(CN)B(O)O + C → CC(CP(C)C)B(O)O + CN: ΔH 25.8 kJ/mol
  broken: C-C in CP(C)CC(CN)B(O)O 315.9, C-H in C 438.0
  formed: C-C in CC(CP(C)C)B(O)O 340.3, C-H in CN 387.8

CS(=O)CC(CN)C1CCC1 + Br → NCBr + CS(=O)CCC1CCC1: ΔH 12.2 kJ/mol
  broken: C-C in CS(=O)CC(CN)C1CCC1 338.9, Br-H in Br 364.7
  formed: C-Br in NCBr 285.1, C-H in CS(=O)CCC1CCC1 406.3